# Calculated conformers (isolated molecules, atoms numbered as in the SMILES, hydrogens last, from a machine-learned potential, ±0.1 kcal/mol)

## OB(O)c1c(C[C@H]2CC[C@H]3CCC[C@H]3C2)ccc2ccccc12

conformer	shape	energy above the lowest (kcal/mol)
1	H24-O1-B2-O3 -180°; O1-B2-O3-H25 177°; O1-B2-C4-C5 110°; C4-C5-C6-C7 -78°; C5-C6-C7-C8 174°; C6 on C7 equatorial; C11 on C10 axial; C13 on C14 equatorial	0.00
2	H24-O1-B2-O3 0°; O1-B2-O3-H25 -179°; O1-B2-C4-C5 65°; C4-C5-C6-C7 106°; C5-C6-C7-C8 178°	1.88
3	H24-O1-B2-O3 -1°; O1-B2-O3-H25 179°; O1-B2-C4-C5 -63°; C4-C5-C6-C7 -110°; C5-C6-C7-C8 58°	2.21
4	H24-O1-B2-O3 -1°; O1-B2-O3-H25 0°; O1-B2-C4-C5 -57°; C4-C5-C6-C7 -71°; C5-C6-C7-C8 178°	6.25
5	H24-O1-B2-O3 -2°; O1-B2-O3-H25 1°; O1-B2-C4-C5 -56°; C4-C5-C6-C7 -91°; C5-C6-C7-C8 -60°	7.02

## OB(O)c1c(C[C@H]2CC[C@H]3CCC[C@@H]3C2)ccc2ccccc12

conformer	shape	energy above the lowest (kcal/mol)
1	H24-O1-B2-O3 179°; O1-B2-O3-H25 -1°; O1-B2-C4-C5 123°; C4-C5-C6-C7 -74°; C5-C6-C7-C8 176°; C6 on C7 axial; C11 on C10 equatorial; C13 on C14 equatorial	0.00
2	H24-O1-B2-O3 -179°; O1-B2-O3-H25 1°; O1-B2-C4-C5 -117°; C4-C5-C6-C7 -89°; C5-C6-C7-C8 173°; C6 on C7 axial; C11 on C10 equatorial; C13 on C14 equatorial	0.28
3	H24-O1-B2-O3 0°; O1-B2-O3-H25 -180°; O1-B2-C4-C5 -81°; C4-C5-C6-C7 126°; C5-C6-C7-C8 175°; C6 on C7 axial; C11 on C10 equatorial; C13 on C14 equatorial	0.55
4	H24-O1-B2-O3 178°; O1-B2-O3-H25 177°; O1-B2-C4-C5 111°; C4-C5-C6-C7 -109°; C5-C6-C7-C8 69°; C6 on C7 axial; C11 on C10 equatorial; C13 on C14 equatorial	0.91
5	H24-O1-B2-O3 -1°; O1-B2-O3-H25 0°; O1-B2-C4-C5 -62°; C4-C5-C6-C7 -103°; C5-C6-C7-C8 67°	8.90

## OB(O)c1c(C[C@H]2CC[C@@H]3CCC[C@H]3C2)ccc2ccccc12

conformer	shape	energy above the lowest (kcal/mol)
1	H24-O1-B2-O3 179°; O1-B2-O3-H25 -1°; O1-B2-C4-C5 116°; C4-C5-C6-C7 -106°; C5-C6-C7-C8 61°; C6 on C7 equatorial; C11 on C10 equatorial; C13 on C14 equatorial	0.00
2	H24-O1-B2-O3 -1°; O1-B2-O3-H25 179°; O1-B2-C4-C5 106°; C4-C5-C6-C7 -109°; C5-C6-C7-C8 61°; C6 on C7 equatorial; C11 on C10 equatorial; C13 on C14 equatorial	0.28
3	H24-O1-B2-O3 0°; O1-B2-O3-H25 -178°; O1-B2-C4-C5 -107°; C4-C5-C6-C7 79°; C5-C6-C7-C8 62°; C6 on C7 equatorial; C11 on C10 equatorial; C13 on C14 equatorial	0.45
4	H24-O1-B2-O3 -1°; O1-B2-O3-H25 -1°; O1-B2-C4-C5 119°; C4-C5-C6-C7 -105°; C5-C6-C7-C8 62°; C6 on C7 equatorial; C11 on C10 equatorial; C13 on C14 equatorial	4.30
5	H24-O1-B2-O3 -1°; O1-B2-O3-H25 0°; O1-B2-C4-C5 -59°; C4-C5-C6-C7 -101°; C5-C6-C7-C8 66°; C6 on C7 equatorial; C11 on C10 equatorial; C13 on C14 equatorial	4.30